Electron affinities of radicals, computed (isolated molecules, 298.15 K, from a machine-learned potential, ±0.5 kcal/mol)

radical: anion | electron affinity (kcal/mol)
[C]#Cc1cc(N)on1: [C-]#Cc1cc(N)on1 | 80.2
C#Cc1cc([NH])on1: C#Cc1cc([NH-])on1 | 53.8